# Reaction enthalpies from bond strengths, calculated (isolated molecules, 298.15 K, bond dissociation enthalpies in kJ/mol, ±2 kJ/mol)

COC(=O)c1ccncc1Cl + CCl -> C + COC(=O)c1c(Cl)cncc1Cl: ΔH -9 kJ/mol
  broken: H-C in COC(=O)c1ccncc1Cl 477, C-Cl in CCl 350
  formed: H-C in C 438, C-Cl in COC(=O)c1c(Cl)cncc1Cl 398